Heats of reaction, computed (isolated molecules, 298.15 K, ±3 kJ/mol)

reaction: ΔH (kJ/mol)
N=C(Cc1ccccc1)OCO + C = CCc1ccccc1 + N=COCO: 40
N=C(Cc1ccccc1)OCO + ClCl = N=C(OCO)C(Cl)c1ccccc1 + Cl: -109
N=C(Cc1ccncc1)OCOC(F)(F)F + ClCl = N=C(Cc1ccncc1)OC(Cl)OC(F)(F)F + Cl: -113
N=C(Cc1ccncc1)OCOC(F)(F)F + ClCl = N=C(Cc1ccnc(Cl)c1)OCOC(F)(F)F + Cl: -125
C#CCNC(=O)OCC + C = C#CC + CCOC(=O)NC: 3
C#CCNC(=O)OCC + ClCl = C#CCNC(=O)OC(C)Cl + Cl: -131